**Bond dissociation enthalpies, computed (isolated molecules, 298.15 K, machine-learned potential, ±2 kJ/mol)**

**O=[N+]([O-])c1cc(-c2ccccc2)no1**

bond: radicals formed | bond dissociation enthalpy (kJ/mol)
C-C: O=[N+]([O-])c1c[c]no1 + phenyl radical ([c]1ccccc1) | 522.1
C-H: O=[N+]([O-])c1[c]c(-c2ccccc2)no1 + hydrogen atom ([H]) | 512.3
C-H: O=[N+]([O-])c1cc(-c2cc[c]cc2)no1 + hydrogen atom ([H]) | 473.7
C-H: O=[N+]([O-])c1cc(-c2c[c]ccc2)no1 + hydrogen atom ([H]) | 473.5
C-H: O=[N+]([O-])c1cc(-c2[c]cccc2)no1 + hydrogen atom ([H]) | 471.5
C-N: O=[N+][O-] + [c]1cc(-c2ccccc2)no1 | 293.4

**C=CC=CC=CC1CC1**

C-C: vinyl radical ([CH]=C) + [CH]=CC=CC1CC1 | 494.7
C-C: [CH]=CC=C + [CH]=CC1CC1 | 492.2
C-H: [CH]=CC=CC=CC1CC1 + hydrogen atom ([H]) | 468.0
C-C: [CH]=CC=CC=C + [CH]1CC1 | 464.8
C-H: C=CC=CC=CC1[CH]C1 + hydrogen atom ([H]) | 453.0
C-H: C=CC=CC=[C]C1CC1 + hydrogen atom ([H]) | 449.2
C-H: C=C[C]=CC=CC1CC1 + hydrogen atom ([H]) | 440.2
C-H: C=CC=[C]C=CC1CC1 + hydrogen atom ([H]) | 424.5
C-H: C=CC=C[C]=CC1CC1 + hydrogen atom ([H]) | 403.7
C-H: C=[C]C=CC=CC1CC1 + hydrogen atom ([H]) | 403.5
C-H: C=CC=CC=C[C]1CC1 + hydrogen atom ([H]) | 362.2